Bond dissociation enthalpies of CSc1cc(C(C)(C)C)no1 (computed, isolated molecules, 298.15 K, ±0.02 eV)

bond: radicals formed; bond dissociation enthalpy (eV)
- C-H: CSc1[c]c(C(C)(C)C)no1 + hydrogen atom, [H]; 5.249
- C-C: CSc1c[c]no1 + tert-butyl radical, C[C](C)C; 4.592
- C-H: [CH2]C(C)(C)c1cc(SC)on1 + hydrogen atom, [H]; 4.454
- C-H: [CH2]Sc1cc(C(C)(C)C)no1 + hydrogen atom, [H]; 4.139
- C-S: C[S] + CC(C)(C)c1c[c]on1; 3.991
- C-C: CSc1cc([C](C)C)no1 + methyl radical, [CH3]; 3.383
- C-S: methyl radical, [CH3] + CC(C)(C)c1cc([S])on1; 2.848